**Computed conformers (isolated molecules, atoms numbered as in the SMILES, hydrogens last, ±0.1 kcal/mol)**

C=CCC/C(=N/C)c1ccc(Cl)cc1

conformer: shape | energy above the lowest (kcal/mol)
1: C1-C2-C3-C4 125°; C2-C3-C4-C5 -59°; C3-C4-C5-N6 116°; C4-C5-C8-C9 117° | 0.00
2: C1-C2-C3-C4 6°; C2-C3-C4-C5 65°; C3-C4-C5-N6 -128°; C4-C5-C8-C9 -110° | 0.33
3: C1-C2-C3-C4 -117°; C2-C3-C4-C5 -180°; C3-C4-C5-N6 114°; C4-C5-C8-C9 118° | 0.77
4: C1-C2-C3-C4 1°; C2-C3-C4-C5 178°; C3-C4-C5-N6 112°; C4-C5-C8-C9 117° | 1.02
5: C1-C2-C3-C4 122°; C2-C3-C4-C5 63°; C3-C4-C5-N6 -117°; C4-C5-C8-C9 62° | 1.08

C=CCC/C(=N\C)c1ccc(Cl)cc1

1: C1-C2-C3-C4 -119°; C2-C3-C4-C5 178°; C3-C4-C5-N6 94°; C4-C5-C8-C9 4° | 0.00
2: C1-C2-C3-C4 0°; C2-C3-C4-C5 -179°; C3-C4-C5-N6 -95°; C4-C5-C8-C9 179° | 0.08
3: C1-C2-C3-C4 118°; C2-C3-C4-C5 178°; C3-C4-C5-N6 96°; C4-C5-C8-C9 178° | 0.08
4: C1-C2-C3-C4 119°; C2-C3-C4-C5 60°; C3-C4-C5-N6 -107°; C4-C5-C8-C9 14° | 0.11

CS(=O)(=O)[C@@H]1[C@@H]2[C@@H](NC[C@H]2[N+](=O)[O-])N[C@@H]1F

1: C1-S2-C5-C6 59°; C9-C10-N11-O12 86° | 0.00
2: C1-S2-C5-C6 57°; C9-C10-N11-O12 -57° | 1.71
3: C1-S2-C5-C6 162°; C9-C10-N11-O12 80° | 2.05
4: C1-S2-C5-C6 -75°; C9-C10-N11-O12 24° | 2.77
5: C1-S2-C5-C6 54°; C9-C10-N11-O12 -76° | 3.51